Vibrations (calculated, isolated molecules, harmonic)

C#C/C=C\C(=O)CCO, C7H8O2

Vibrational wavenumbers, cm⁻¹: 48, 70, 124, 171, 209, 240, 275, 390, 398, 440, 526, 557, 617, 651, 654, 742, 757, 795, 900, 938, 967, 1005, 1067, 1104, 1169, 1216, 1248, 1278, 1397, 1401, 1427, 1432, 1443, 1511, 1641, 1711, 2155, 3031, 3046, 3090, 3109, 3164, 3194, 3458, 3807
Zero-point energy: 83.7 kcal/mol
Entropy at 298.15 K (vibrations below 60 cm^-1 counted as 60): 401.3 J/(mol K)
Rotational constants (GHz): 2.731, 1.020, 0.776

C/N=C(\CCF)c1ccc(F)cc1, C10H11F2N

Vibrational wavenumbers, cm⁻¹: 30, 56, 82, 92, 136, 157, 189, 230, 303, 332, 351, 394, 414, 424, 490, 517, 582, 640, 652, 730, 751, 819, 831, 843, 863, 962, 964, 999, 1032, 1061, 1070, 1081, 1100, 1111, 1120, 1161, 1178, 1231, 1268, 1294, 1317, 1324, 1327, 1339, 1426, 1435, 1439, 1488, 1512, 1529, 1532, 1552, 1636, 1654, 1686, 3017, 3060, 3080, 3086, 3109, 3133, 3137, 3202, 3209, 3219, 3222
Zero-point energy: 120.4 kcal/mol
Entropy at 298.15 K (vibrations below 60 cm^-1 counted as 60): 463.8 J/(mol K)
Rotational constants (GHz): 1.378, 0.417, 0.330